Enthalpies of isomers of C14H13N7O, calculated (gas phase, 298.15 K, ±0.9 kcal/mol)

isomer: ΔH relative to the lowest isomer listed (kcal/mol)
O/N=C/c1cncnc1CCCc1ccnc2ncnnc12: 61.7
O=C(Nc1nc2c(c3nn[nH]c13)CNCC2)c1ccccn1: 0.0